Computed bond strengths (gas phase, 298.15 K, some bonds left out, from a machine-learned potential, ±0.5 kcal/mol):

**CP(C)c1cc(-c2ccc(N)cc2)on1**

bond	radicals formed	bond dissociation enthalpy (kcal/mol)
C-C	CP(C)c1c[c]on1 + Nc1cc[c]cc1	127.8
C-H	CP(C)c1[c]c(-c2ccc(N)cc2)on1 + hydrogen atom, [H]	120.5
C-H	CP(C)c1cc(-c2c[c]c(N)cc2)on1 + hydrogen atom, [H]	113.5
C-H	CP(C)c1cc(-c2[c]cc(N)cc2)on1 + hydrogen atom, [H]	112.8
C-N	CP(C)c1cc(-c2cc[c]cc2)on1 + amino radical, [NH2]	105.3
C-H	[CH2]P(C)c1cc(-c2ccc(N)cc2)on1 + hydrogen atom, [H]	98.3
C-P	C[P]C + Nc1ccc(-c2c[c]no2)cc1	90.9
N-H	CP(C)c1cc(-c2ccc([NH])cc2)on1 + hydrogen atom, [H]	90.1
C-P	methyl radical, [CH3] + C[P]c1cc(-c2ccc(N)cc2)on1	71.3

**CN(C)CC(=O)NCC(=O)O**

bond	radicals formed	bond dissociation enthalpy (kcal/mol)
N-H	CN(C)CC(=O)[N]CC(=O)O + hydrogen atom, [H]	113.4
O-H	CN(C)CC(=O)NCC([O])=O + hydrogen atom, [H]	110.5
C-O	CN(C)CC(=O)NC[C]=O + hydroxyl radical, [OH]	109.6
C-N	CN(C)C[C]=O + [NH]CC(=O)O	98.4
C-N	CN(C)CC([NH])=O + [CH2]C(=O)O	95.9
C-H	[CH2]N(C)CC(=O)NCC(=O)O + hydrogen atom, [H]	93.7
C-H	CN(C)[CH]C(=O)NCC(=O)O + hydrogen atom, [H]	89.2
C-C	[CH2]NC(=O)CN(C)C + O=[C]O	85.8
C-H	CN(C)CC(=O)N[CH]C(=O)O + hydrogen atom, [H]	85.1
C-C	[CH2]N(C)C + O=[C]NCC(=O)O	82.5
C-N	methyl radical, [CH3] + C[N]CC(=O)NCC(=O)O	78.8
C-N	C[N]C + [CH2]C(=O)NCC(=O)O	78.1

**C=Cc1[nH]c(C(C=C)OC(C)C(C)=O)nc1C(F)(F)F**

bond	radicals formed	bond dissociation enthalpy (kcal/mol)
C-C	vinyl radical, [CH]=C + C=CC(OC(C)C(C)=O)c1nc(C(F)(F)F)[c][nH]1	125.6
C-F	C=Cc1[nH]c(C(C=C)OC(C)C(C)=O)nc1[C](F)F + fluorine atom, [F]	119.8
C-C	C=Cc1[c]nc(C(C=C)OC(C)C(C)=O)[nH]1 + F[C](F)F	115.6
C-H	[CH]=Cc1[nH]c(C(C=C)OC(C)C(C)=O)nc1C(F)(F)F + hydrogen atom, [H]	112.6
C-H	[CH]=CC(OC(C)C(C)=O)c1nc(C(F)(F)F)c(C=C)[nH]1 + hydrogen atom, [H]	111.8
C-H	C=[C]C(OC(C)C(C)=O)c1nc(C(F)(F)F)c(C=C)[nH]1 + hydrogen atom, [H]	110.7
C-H	C=[C]c1[nH]c(C(C=C)OC(C)C(C)=O)nc1C(F)(F)F + hydrogen atom, [H]	105.9
C-H	[CH2]C(OC(C=C)c1nc(C(F)(F)F)c(C=C)[nH]1)C(C)=O + hydrogen atom, [H]	102.6
C-H	[CH2]C(=O)C(C)OC(C=C)c1nc(C(F)(F)F)c(C=C)[nH]1 + hydrogen atom, [H]	98.7
N-H	C=CC1=C(C(F)(F)F)N=C(C(C=C)OC(C)C(C)=O)[N]1 + hydrogen atom, [H]	95.9
C-C	C=Cc1[nH][c]nc1C(F)(F)F + C=C[CH]OC(C)C(C)=O	94.5
C-C	C=Cc1[nH]c([CH]OC(C)C(C)=O)nc1C(F)(F)F + vinyl radical, [CH]=C	88.6
C-C	C=Cc1[nH]c(C(C=C)OC(C)[C]=O)nc1C(F)(F)F + methyl radical, [CH3]	86.2
C-H	C=Cc1[nH]c(C(C=C)O[C](C)C(C)=O)nc1C(F)(F)F + hydrogen atom, [H]	83.9
C-O	C=Cc1[nH]c(C([O])C=C)nc1C(F)(F)F + C[CH]C(C)=O	81.3
C-C	C=Cc1[nH]c(C(C=C)O[CH]C)nc1C(F)(F)F + acetyl radical, C[C]=O	81.2
C-C	C=Cc1[nH]c(C(C=C)O[CH]C(C)=O)nc1C(F)(F)F + methyl radical, [CH3]	78.1
C-H	C=C[C](OC(C)C(C)=O)c1nc(C(F)(F)F)c(C=C)[nH]1 + hydrogen atom, [H]	74.8
C-O	C=C[CH]c1nc(C(F)(F)F)c(C=C)[nH]1 + CC(=O)C(C)[O]	67.3

**C#Cc1coc(O)n1**

bond	radicals formed	bond dissociation enthalpy (kcal/mol)
C-C	[C]#C + Oc1n[c]co1	145.2
C-H	[C]#Cc1coc(O)n1 + hydrogen atom, [H]	129.8
C-H	C#Cc1[c]oc(O)n1 + hydrogen atom, [H]	122.8
C-O	C#Cc1co[c]n1 + hydroxyl radical, [OH]	122.2
O-H	C#Cc1coc([O])n1 + hydrogen atom, [H]	78.9

**O=C(O)C1CCC(F)C([N+](=O)[O-])C1**

bond	radicals formed	bond dissociation enthalpy (kcal/mol)
C-F	O=C(O)C1CC[CH]C([N+](=O)[O-])C1 + fluorine atom, [F]	114.4
O-H	[O]C(=O)C1CCC(F)C([N+](=O)[O-])C1 + hydrogen atom, [H]	110.3
C-O	O=[C]C1CCC(F)C([N+](=O)[O-])C1 + hydroxyl radical, [OH]	109.9
C-H	O=C(O)C1[CH]C([N+](=O)[O-])C(F)CC1 + hydrogen atom, [H]	101.6
C-H	O=C(O)C1[CH]CC(F)C([N+](=O)[O-])C1 + hydrogen atom, [H]	100.9
C-H	O=C(O)C1C[CH]C(F)C([N+](=O)[O-])C1 + hydrogen atom, [H]	100.8
C-H	O=C(O)C1CC[C](F)C([N+](=O)[O-])C1 + hydrogen atom, [H]	98.4
C-H	O=C(O)C1CCC(F)[C]([N+](=O)[O-])C1 + hydrogen atom, [H]	97.0
C-H	O=C(O)[C]1CCC(F)C([N+](=O)[O-])C1 + hydrogen atom, [H]	92.2
C-C	O=[C]O + O=[N+]([O-])C1C[CH]CCC1F	91.4
C-N	O=C(O)C1C[CH]C(F)CC1 + O=[N+][O-]	61.6

**O=[N+]([O-])c1c[nH]c2cc(F)ccc12**

bond	radicals formed	bond dissociation enthalpy (kcal/mol)
C-F	O=[N+]([O-])c1c[nH]c2c[c]ccc12 + fluorine atom, [F]	126.2
C-H	O=[N+]([O-])c1[c][nH]c2cc(F)ccc12 + hydrogen atom, [H]	122.2
C-H	O=[N+]([O-])c1c[nH]c2[c]c(F)ccc12 + hydrogen atom, [H]	116.8
C-H	O=[N+]([O-])c1c[nH]c2cc(F)[c]cc12 + hydrogen atom, [H]	115.7
C-H	O=[N+]([O-])c1c[nH]c2cc(F)c[c]c12 + hydrogen atom, [H]	115.5
N-H	O=[N+]([O-])C1=C[N]c2cc(F)ccc21 + hydrogen atom, [H]	94.5
C-N	O=[N+][O-] + Fc1ccc2[c]c[nH]c2c1	80.8

**CCC(C)CC(C)(C)C**

bond	radicals formed	bond dissociation enthalpy (kcal/mol)
C-H	[CH2]C(C)(C)CC(C)CC + hydrogen atom, [H]	101.8
C-H	[CH2]C(CC)CC(C)(C)C + hydrogen atom, [H]	101.0
C-H	[CH2]CC(C)CC(C)(C)C + hydrogen atom, [H]	100.9
C-H	C[CH]C(C)CC(C)(C)C + hydrogen atom, [H]	98.7
C-H	CCC(C)[CH]C(C)(C)C + hydrogen atom, [H]	97.2
C-H	CC[C](C)CC(C)(C)C + hydrogen atom, [H]	94.9
C-C	methyl radical, [CH3] + [CH2]C(C)CC(C)(C)C	88.9
C-C	CC[CH]CC(C)(C)C + methyl radical, [CH3]	85.5
C-C	C[CH]CC + [CH2]C(C)(C)C	85.2
C-C	CCC(C)C[C](C)C + methyl radical, [CH3]	84.9
C-C	ethyl radical, [CH2]C + C[CH]CC(C)(C)C	84.5
C-C	[CH2]C(C)CC + tert-butyl radical, C[C](C)C	84.0

**OC1CCCC(Br)N1**

bond	radicals formed	bond dissociation enthalpy (kcal/mol)
O-H	[O]C1CCCC(Br)N1 + hydrogen atom, [H]	106.3
N-H	OC1CCCC(Br)[N]1 + hydrogen atom, [H]	100.6
C-H	OC1[CH]CCC(Br)N1 + hydrogen atom, [H]	100.1
C-H	OC1C[CH]CC(Br)N1 + hydrogen atom, [H]	99.8
C-H	OC1CCC[C](Br)N1 + hydrogen atom, [H]	96.8
C-O	hydroxyl radical, [OH] + BrC1CCC[CH]N1	94.5
C-H	O[C]1CCCC(Br)N1 + hydrogen atom, [H]	94.3
C-Br	OC1CCC[CH]N1 + bromine atom, [Br]	70.0